Enthalpies of isomers, computed (isolated molecules, 298.15 K):

C5H14OSi2 (±0.008 eV)

isomer: ΔH relative to the lowest isomer listed (eV)
- C[Si](C)(C)O/C=C/[SiH3]: 0.000
- C[Si](C)(C)O/C=C\[SiH3]: 0.013

C12H10O (±0.02 eV)

- C#Cc1cccc(C(=O)CC=C)c1: 0.000
- C#CCC(=O)c1cccc(C=C)c1: 0.002
- C#Cc1cccc(/C=C/CC=O)c1: 0.129

C11H10N6O5S2 (±0.04 eV)

- CC(=O)N(C(=O)c1nnns1)c1cc(S(C)(=O)=O)ncc1/C=N/O: 0.000
- O=C(Oc1nnns1)c1c([C@H](O)N2CCSC2)cncc1[N+](=O)[O-]: 1.564

C5H10N2O (±0.008 eV)

- NC/C=C/[C@H](N)C=O: 0.000
- NC/C=C\[C@H](N)C=O: 0.088